Computed isomers of C8H11ClO2 (isolated molecules, 298.15 K, ±0.9 kJ/mol)

isomer	enthalpy above the lowest of these (kJ/mol)
C=CCC(=O)/C=C\[C@H](O)CCl	2.7
C=CCC(=O)/C=C/[C@H](O)CCl	0.0